## Calculated geometry and vibrations (gas phase, Å, at the energy minimum)

### c1ccc2cc3c(cc2c1)CCOC3, C13H12O

26
C13H12O
H -2.681 0.482 -1.848
C -1.130 1.394 -3.036
H -2.224 -0.986 0.179
C 1.795 -0.510 2.359
H 1.992 -1.339 4.310
C -1.658 0.271 -2.165
H 2.043 1.063 -2.460
H 1.052 2.432 -1.936
H -1.241 2.360 -2.526
C 0.950 -0.304 1.240
C -0.819 -1.500 2.427
C 0.018 -1.686 3.496
H -1.656 1.444 -3.986
C 1.340 -1.185 3.462
H 2.399 0.774 0.063
C 1.033 1.363 -2.189
H -1.679 -0.646 -2.758
H -1.831 -1.883 2.449
C 1.386 0.387 0.086
C -0.770 0.073 -0.963
C -1.211 -0.600 0.152
H 2.806 -0.126 2.327
O 0.235 1.168 -3.336
C 0.556 0.577 -0.991
C -0.376 -0.806 1.273
H -0.330 -2.217 4.371

Vibrational wavenumbers, cm⁻¹: 76, 101, 151, 224, 243, 305, 334, 387, 394, 411, 475, 481, 510, 555, 602, 626, 669, 719, 754, 760, 776, 807, 855, 886, 893, 907, 914, 962, 972, 995, 1015, 1031, 1036, 1097, 1115, 1157, 1164, 1182, 1195, 1233, 1261, 1262, 1275, 1290, 1320, 1342, 1362, 1387, 1400, 1414, 1426, 1474, 1486, 1495, 1504, 1512, 1546, 1617, 1647, 1684, 2973, 2987, 3038, 3084, 3101, 3114, 3152, 3158, 3173, 3176, 3192, 3205
Zero-point energy: 568.4 kJ/mol
Entropy at 298.15 K (vibrations below 60 cm^-1 counted as 60): 415.0 J/(mol K)
Rotational constants (GHz): 2.055, 0.428, 0.359

### O=C(O)/C(=C/Oc1ccccc1)C1CC1, C12H12O3

27
C12H12O3
H 0.959 -0.447 2.835
C -0.141 -1.038 1.103
H -1.734 0.360 -0.258
C 0.370 -1.230 2.381
C -0.896 -2.019 0.474
O 0.192 0.148 0.482
H 1.049 2.754 -2.419
H -1.743 -3.974 0.671
O -1.225 2.943 -3.047
H 2.672 3.169 -0.619
C 2.242 1.162 -1.476
O -2.650 1.673 -1.885
C -0.342 1.568 -1.318
C -1.157 -3.206 1.155
C 0.106 -2.420 3.044
H 0.498 -2.572 4.039
H 2.996 1.262 -2.242
H 2.091 0.163 -1.101
H -0.866 -4.334 2.956
H -1.255 -1.872 -0.534
C -0.708 0.672 -0.387
H 1.769 2.041 0.496
C 1.029 2.053 -1.600
C -1.408 2.137 -2.167
C 2.049 2.294 -0.513
C -0.662 -3.410 2.436
H -3.235 2.121 -2.508

Vibrational wavenumbers, cm⁻¹: 31, 38, 56, 71, 77, 156, 198, 216, 284, 297, 325, 354, 420, 446, 492, 517, 545, 575, 598, 623, 677, 703, 759, 775, 776, 815, 837, 840, 851, 907, 916, 922, 934, 983, 1002, 1018, 1044, 1053, 1060, 1083, 1098, 1127, 1154, 1170, 1178, 1192, 1208, 1210, 1239, 1279, 1323, 1353, 1366, 1388, 1466, 1471, 1492, 1513, 1530, 1642, 1646, 1702, 1784, 3156, 3160, 3187, 3194, 3202, 3206, 3209, 3214, 3216, 3246, 3258, 3786
Zero-point energy: 567.3 kJ/mol
Entropy at 298.15 K (vibrations below 60 cm^-1 counted as 60): 487.7 J/(mol K)
Rotational constants (GHz): 1.119, 0.329, 0.272

### CS[C@@H]1C[C@@H]2CC[C@H]2[C@@H]1Nc1ccnc(NO)c1, C13H19N3OS

37
C13H19N3OS
H 0.000 -5.268 0.405
H 0.391 0.336 1.373
S -1.587 3.138 0.049
N -1.685 -3.934 -0.574
H 2.919 1.641 -2.184
H 2.177 -4.057 0.782
H -3.681 3.235 1.137
C 2.065 1.827 -0.162
N 0.434 -4.388 0.155
H 2.782 -0.625 -0.097
H 2.307 -0.793 -1.808
H -1.846 0.771 -0.432
C -0.341 -2.077 0.192
C 3.094 1.267 -1.176
C -1.351 -1.173 -0.134
C 2.375 -0.108 -0.967
H 0.867 3.414 -1.003
C 1.151 3.025 -0.023
C -0.085 2.348 0.667
H 4.150 1.341 -0.930
C -2.636 -3.046 -0.894
H 2.433 1.551 0.834
H -2.364 3.294 2.320
H -0.056 2.543 1.738
C -0.570 -3.427 -0.057
C 0.030 0.771 0.437
H 0.592 -1.765 0.627
N -1.240 0.174 0.113
C 1.126 0.735 -0.611
H -2.829 1.740 1.579
H -3.540 -3.462 -1.321
H 1.519 3.852 0.580
O 1.317 -4.029 1.207
H -3.344 -1.027 -0.972
H 0.678 1.054 -1.561
C -2.530 -1.685 -0.703
C -2.720 2.809 1.414

Vibrational wavenumbers, cm⁻¹: 30, 34, 47, 68, 102, 119, 147, 164, 173, 193, 209, 224, 267, 284, 293, 315, 351, 363, 450, 460, 475, 489, 530, 565, 586, 601, 619, 663, 667, 728, 738, 755, 773, 811, 817, 827, 846, 870, 910, 914, 945, 957, 968, 982, 984, 1000, 1003, 1034, 1041, 1053, 1061, 1091, 1131, 1137, 1159, 1171, 1196, 1204, 1224, 1238, 1245, 1250, 1251, 1272, 1286, 1297, 1305, 1310, 1317, 1336, 1356, 1366, 1396, 1412, 1420, 1455, 1474, 1486, 1487, 1498, 1499, 1503, 1504, 1543, 1624, 1661, 2992, 3003, 3031, 3044, 3047, 3061, 3068, 3071, 3115, 3130, 3136, 3139, 3148, 3171, 3193, 3246, 3535, 3545, 3827
Zero-point energy: 820.1 kJ/mol
Entropy at 298.15 K (vibrations below 60 cm^-1 counted as 60): 555.7 J/(mol K)
Rotational constants (GHz): 0.536, 0.251, 0.188

### CS[C@@H]1C[C@H]2CC[C@H]2[C@@H]1Nc1ccnc(NO)c1, C13H19N3OS

37
C13H19N3OS
C 0.069 0.704 0.570
H 0.075 -3.356 -4.844
H -2.630 2.729 1.221
H 3.183 2.205 0.478
N -1.059 -1.512 -3.896
C -1.436 -0.390 -3.283
C -0.227 -0.889 -1.278
N 0.196 -0.619 0.001
H 2.676 0.927 -0.658
O 1.248 -4.095 -3.435
H 0.584 0.433 3.911
C -1.064 -0.025 -1.999
H -1.413 0.908 -1.586
H -1.938 -0.183 3.046
C -0.276 -2.328 -3.186
H 0.823 -2.777 -1.400
C -1.568 2.020 3.050
C -1.228 0.554 2.681
C -1.325 0.927 1.166
H 0.303 1.471 -0.178
H 0.331 -0.938 2.826
H -2.089 0.416 0.586
H -0.787 2.533 3.612
C -1.650 2.390 1.549
H -0.908 3.115 1.213
H 4.284 0.875 0.086
S 2.650 0.159 1.634
H 1.034 -1.109 0.284
H 1.086 1.905 2.024
H -2.507 2.135 3.587
C 0.220 0.143 2.925
H 0.996 -4.973 -3.138
C 3.243 1.144 0.246
H -2.071 0.270 -3.861
C 0.172 -2.076 -1.901
N 0.012 -3.533 -3.850
C 0.990 0.840 1.799

Vibrational wavenumbers, cm⁻¹: 27, 44, 65, 75, 103, 110, 124, 144, 156, 181, 194, 230, 238, 276, 298, 329, 360, 376, 432, 456, 475, 503, 520, 578, 584, 650, 671, 690, 737, 741, 743, 760, 783, 812, 838, 844, 854, 873, 880, 910, 948, 961, 974, 981, 982, 988, 1001, 1008, 1023, 1033, 1056, 1066, 1115, 1136, 1138, 1156, 1178, 1195, 1231, 1235, 1254, 1263, 1271, 1284, 1287, 1306, 1312, 1316, 1325, 1332, 1358, 1360, 1374, 1386, 1399, 1438, 1470, 1477, 1480, 1491, 1492, 1502, 1521, 1546, 1625, 1663, 2993, 3041, 3044, 3050, 3051, 3059, 3099, 3102, 3110, 3114, 3129, 3129, 3148, 3168, 3211, 3220, 3532, 3534, 3827
Zero-point energy: 820.4 kJ/mol
Entropy at 298.15 K (vibrations below 60 cm^-1 counted as 60): 558.4 J/(mol K)
Rotational constants (GHz): 0.605, 0.217, 0.181

### C[C@@H]1CC[C@@H](C(=O)O)[C@H](C#N)C1, C9H13NO2

25
C9H13NO2
H 0.537 -1.554 2.081
H 2.660 3.623 -0.097
C -0.089 0.489 -1.215
H 0.675 -0.052 -1.778
C -1.669 -2.472 0.723
C -0.682 1.477 -2.121
H -0.657 -0.270 1.984
C -0.586 -1.519 0.241
H -2.142 -2.988 -0.113
H -0.125 1.814 0.490
C -1.163 -0.486 -0.721
C 0.600 1.190 -0.038
O 1.904 3.142 0.263
H 1.965 -0.402 0.418
N -1.183 2.266 -2.803
H -1.951 0.080 -0.215
O 2.425 1.824 -1.474
H -2.444 -1.928 1.264
C 0.097 -0.816 1.408
H 0.174 -2.096 -0.298
C 1.174 0.150 0.933
H -1.625 -0.978 -1.578
H -1.255 -3.224 1.395
H 1.634 0.664 1.777
C 1.726 2.066 -0.525

Vibrational wavenumbers, cm⁻¹: 35, 72, 106, 117, 170, 212, 232, 251, 293, 311, 330, 402, 432, 473, 516, 541, 567, 614, 669, 760, 794, 853, 871, 914, 943, 971, 990, 1010, 1040, 1068, 1116, 1123, 1136, 1149, 1176, 1208, 1257, 1266, 1296, 1311, 1314, 1341, 1354, 1371, 1381, 1394, 1411, 1418, 1432, 1487, 1497, 1503, 1506, 1508, 1815, 2290, 3003, 3018, 3029, 3032, 3034, 3058, 3073, 3076, 3089, 3095, 3105, 3114, 3763
Zero-point energy: 556.9 kJ/mol
Entropy at 298.15 K (vibrations below 60 cm^-1 counted as 60): 445.4 J/(mol K)
Rotational constants (GHz): 1.380, 0.687, 0.510